Distorted molecules, calculated positions (Å), displacements from the relaxed shape (Å), forces (eV/Å, ±0.009) and work on the way back, half of force times distance (eV). Atoms in the order of the SMILES, hydrogens last

**NC(=O)[C@@H](O)/C=C\c1ccc(Cl)cc1**

atom x y z dx dy dz Fx Fy Fz work
N1 -3.651 -1.277 -1.040 0.000 0.000 0.000 0.054 0.017 0.020 0.000
C2 -2.615 -0.512 -0.645 0.000 0.000 0.000 -0.098 -0.272 0.031 0.000
O3 -2.651 0.703 -0.566 0.000 0.000 0.000 0.075 -0.102 0.001 0.000
C4 -1.329 -1.273 -0.328 0.000 0.000 0.000 0.442 -0.672 0.103 0.000
O5 -1.583 -2.695 -0.196 0.066 -0.039 0.008 -5.029 3.323 -0.628 0.233
C6 -0.317 -1.073 -1.414 0.000 0.000 0.000 0.014 0.095 -0.039 0.000
C7 0.810 -0.353 -1.338 0.000 0.000 0.000 -0.013 -0.007 0.004 0.000
C8 1.268 0.475 -0.212 0.000 0.000 0.000 0.009 0.001 -0.007 0.000
C9 2.628 0.472 0.119 0.000 0.000 0.000 -0.008 -0.016 -0.013 0.000
C10 3.110 1.223 1.180 0.000 0.000 0.000 -0.009 0.012 0.015 0.000
C11 2.222 2.006 1.908 0.000 0.000 0.000 0.037 -0.007 0.007 0.000
Cl12 2.815 2.951 3.232 0.000 0.000 0.000 0.001 0.007 0.003 0.000
C13 0.875 2.054 1.583 0.000 0.000 0.000 -0.010 -0.005 0.002 0.000
C14 0.401 1.291 0.521 0.000 0.000 0.000 -0.037 0.008 -0.006 0.000
H15 -4.533 -0.830 -1.205 0.000 0.000 0.000 -0.027 -0.008 -0.008 0.000
H16 -3.586 -2.275 -0.965 0.000 0.000 0.000 0.016 -0.054 0.004 0.000
H17 -0.962 -0.877 0.619 0.000 0.000 0.000 -0.018 0.012 -0.007 0.000
H18 -0.827 -3.140 -0.106 0.000 0.000 0.000 4.571 -2.346 0.504 0.000
H19 -0.524 -1.627 -2.324 0.000 0.000 0.000 0.002 0.010 0.020 0.000
H20 1.480 -0.394 -2.189 0.000 0.000 0.000 0.007 -0.005 -0.004 0.000
H21 3.314 -0.137 -0.455 0.000 0.000 0.000 0.001 0.002 -0.001 0.000
H22 4.158 1.210 1.442 0.000 0.000 0.000 -0.011 0.004 -0.001 0.000
H23 0.207 2.688 2.146 0.000 0.000 0.000 0.004 0.000 -0.003 0.000
H24 -0.643 1.355 0.239 0.000 0.000 0.000 0.024 0.000 0.005 0.000

Sum of the work: 0.233 eV. Energy above the relaxed shape: 0.214 eV

**CC(=O)/C=N\OC(=O)C[Si](C)(C)C**

atom x y z dx dy dz Fx Fy Fz work
C1 0.764 3.902 -0.151 0.049 -0.056 0.014 -1.916 3.956 -4.405 0.189
C2 1.569 3.515 0.933 0.041 0.055 -0.059 -0.199 -3.934 1.620 0.160
O3 2.007 4.141 1.846 -0.010 -0.070 0.034 0.751 2.018 0.640 0.064
C4 1.706 2.023 1.194 -0.066 0.027 -0.040 2.318 -2.291 2.390 0.155
N5 1.551 0.899 0.585 0.008 -0.056 0.058 -0.885 2.324 -1.420 0.110
O6 1.012 1.307 -0.718 0.049 0.042 -0.016 -0.283 -1.492 -0.356 0.035
C7 0.607 0.234 -1.501 -0.036 0.070 -0.010 1.231 -1.633 1.580 0.087
O8 0.155 0.424 -2.580 -0.016 -0.003 -0.020 -0.505 0.681 -0.611 -0.009
C9 0.842 -1.173 -0.914 0.011 0.022 0.016 -1.295 0.634 -0.775 0.006
Si10 -0.744 -1.898 -0.157 0.019 -0.096 -0.074 -0.675 3.362 1.431 0.221
C11 -0.419 -3.382 0.794 -0.074 0.021 0.019 5.705 -0.065 -1.835 0.229
C12 -1.315 -0.509 1.098 0.034 0.019 -0.048 -0.977 -2.142 1.969 0.084
C13 -2.062 -2.057 -1.422 -0.017 0.002 -0.014 -2.329 -0.522 2.699 0.000
H14 1.249 3.675 -1.211 0.033 -0.047 -0.108 -0.900 0.510 2.335 0.153
H15 -0.270 3.462 -0.216 -0.021 0.009 -0.018 1.284 0.000 0.416 0.017
H16 0.596 5.061 -0.029 0.007 0.031 0.028 0.390 -2.064 -0.546 0.038
H17 2.231 1.767 2.178 -0.015 -0.017 -0.007 -0.929 0.869 -1.114 -0.003
H18 1.682 -1.235 -0.267 0.031 0.003 -0.046 0.500 0.006 0.539 0.005
H19 0.969 -1.821 -1.757 -0.048 0.040 0.014 0.467 -0.239 -0.771 0.021
H20 0.108 -4.105 0.064 0.047 0.028 -0.009 -1.006 0.663 1.077 0.019
H21 -1.242 -3.800 1.191 -0.008 0.040 -0.041 -2.561 -1.545 1.709 0.056
H22 0.442 -3.120 1.503 0.048 0.127 -0.059 -1.542 -0.504 -0.439 0.056
H23 -2.324 -0.839 1.616 -0.048 0.019 -0.001 1.824 0.447 -0.950 0.039
H24 -1.546 0.444 0.685 0.003 0.016 0.026 0.029 0.840 -0.580 0.001
H25 -0.589 -0.364 1.962 0.022 -0.004 0.032 -0.733 -0.184 -1.133 0.026
H26 -3.098 -2.381 -0.932 -0.095 -0.033 0.041 2.176 0.816 -0.911 0.135
H27 -2.169 -1.125 -1.905 0.023 0.020 0.079 -0.306 0.899 -0.812 0.027
H28 -1.798 -2.822 -2.065 -0.057 0.021 0.038 0.364 -1.412 -1.745 0.058

Sum of the work: 1.979 eV. Energy above the relaxed shape: 2.017 eV

**CC#CC(C)(C)CC**

atom x y z dx dy dz Fx Fy Fz work
C1 3.166 1.314 -0.400 -0.035 -0.078 -0.202 -3.289 4.923 12.130 1.360
C2 1.717 0.874 -0.039 -0.137 -0.003 -0.075 12.519 4.177 -3.314 0.740
C3 0.671 0.535 0.188 -0.069 0.083 -0.042 -5.966 -2.011 1.646 -0.088
C4 -0.568 0.044 0.413 0.052 0.098 -0.055 -6.371 -2.815 1.844 0.354
C5 -0.616 -1.353 1.173 -0.073 0.058 -0.002 10.151 -0.902 -0.936 0.396
C6 -1.498 0.924 1.241 -0.126 -0.012 -0.121 17.131 9.216 -2.525 0.982
C7 -1.378 -0.064 -0.892 -0.009 0.111 -0.021 -3.031 -0.750 0.202 0.030
C8 -0.815 -1.066 -1.787 -0.077 0.062 0.089 -0.559 0.154 -4.960 0.194
H9 3.289 2.609 -0.057 0.080 0.128 0.106 -0.569 -3.711 -2.017 0.367
H10 3.508 0.995 -1.221 -0.062 -0.088 -0.047 2.647 -1.993 -6.198 -0.151
H11 3.807 1.012 0.599 -0.085 -0.013 0.041 -1.219 0.013 -2.829 0.006
H12 -1.440 -1.869 1.240 0.107 -0.052 -0.069 -4.856 -2.099 0.216 0.213
H13 0.171 -2.177 0.358 0.123 -0.052 -0.246 -2.317 2.237 2.467 0.504
H14 0.070 -1.627 2.282 0.151 -0.327 0.127 -2.120 1.715 -3.266 0.648
H15 -0.757 1.146 2.167 0.095 0.073 -0.141 -1.755 -0.502 -1.164 0.020
H16 -2.147 0.484 1.578 0.229 -0.077 0.011 -13.171 -7.465 5.582 1.190
H17 -1.414 1.928 0.855 0.043 0.022 -0.019 -1.587 0.166 -0.445 0.028
H18 -1.488 0.966 -1.358 -0.054 0.143 -0.049 0.333 -1.284 0.449 0.112
H19 -2.467 -0.489 -0.766 -0.075 0.003 -0.117 1.613 1.376 0.779 0.104
H20 -1.340 -1.001 -2.886 -0.071 0.086 -0.060 0.826 -0.546 2.638 0.132
H21 0.117 -0.655 -2.036 -0.186 0.207 0.021 1.979 -0.140 -0.469 0.203
H22 -0.701 -2.101 -1.480 0.067 0.058 0.046 -0.391 0.239 0.167 0.002

Sum of the work: 7.346 eV. Energy above the relaxed shape: 7.666 eV